## Geometry of CN(C)C1(C(F)F)CCCCC1, C9H17F2N, computed (isolated molecules, Å, at the energy minimum)

29
C9H17F2N
C -0.46 -1.51 -1.82
H -2.65 -0.22 -1.62
C 1.68 1.16 -0.64
H 0.39 -2.69 0.40
H 0.61 -1.55 -2.04
N -0.76 -0.50 -0.83
F 0.85 -1.90 2.16
H 2.14 -0.25 0.91
H -0.80 -2.52 -1.54
H 1.94 -0.99 -0.66
H -0.56 2.70 1.51
H -2.64 -1.34 -0.25
C -0.36 0.56 1.37
H -2.47 0.40 0.02
C 1.54 -0.21 -0.01
H -0.93 2.05 -0.08
H 1.10 1.19 -1.57
H 2.72 1.34 -0.90
C 0.06 -1.89 1.05
H -1.37 0.36 1.74
C 0.08 -0.52 0.38
H 1.22 3.22 -0.17
C -0.25 1.96 0.77
H 1.83 2.29 1.18
H 0.30 0.49 2.24
F -1.20 -2.20 1.48
C -2.20 -0.42 -0.64
H -0.97 -1.25 -2.75
C 1.17 2.25 0.31

Rotational constants (GHz): 1.173, 0.825, 0.705